Bonds broken and formed (calculated, isolated molecules, 298.15 K, bond dissociation enthalpies in kJ/mol, ±2 kJ/mol)

O=[N+]([O-])c1ncccc1C(F)(F)F + chloromethane, CCl → Cc1ccnc([N+](=O)[O-])c1C(F)(F)F + hydrogen chloride, Cl: ΔH -41 kJ/mol
  broken: C-H in O=[N+]([O-])c1ncccc1C(F)(F)F 479, C-Cl in chloromethane, CCl 350
  formed: C-C in Cc1ccnc([N+](=O)[O-])c1C(F)(F)F 439, H-Cl in hydrogen chloride, Cl 431

O=[N+]([O-])c1ncccc1F + hydrogen chloride, Cl → Fc1cccnc1Cl + O=[NH+][O-]: ΔH 10 kJ/mol
  broken: C-N in O=[N+]([O-])c1ncccc1F 256, Cl-H in hydrogen chloride, Cl 431
  formed: C-Cl in Fc1cccnc1Cl 383, N-H in O=[NH+][O-] 294

O=[N+]([O-])c1ncccc1O + hydrogen peroxide, OO → O=[N+]([O-])c1ncc(O)cc1O + water, O: ΔH -282 kJ/mol
  broken: C-H in O=[N+]([O-])c1ncccc1O 476, O-O in hydrogen peroxide, OO 210
  formed: C-O in O=[N+]([O-])c1ncc(O)cc1O 472, H-O in water, O 496